# Computed conformers (gas phase, atoms numbered as in the SMILES, hydrogens last, machine-learned potential, ±0.4 kJ/mol)

## COCc1nnc([Si](C)(C)C)c2c1CC[C@H]2C

conformer: shape | ΔE (kJ/mol)
1: C1-O2-C3-C4 -69°; O2-C3-C4-N5 123°; N6-C7-Si8-C9 161° | 0.0
2: C1-O2-C3-C4 69°; O2-C3-C4-N5 -118°; N6-C7-Si8-C9 -78° | 0.6
3: C1-O2-C3-C4 179°; O2-C3-C4-N5 129°; N6-C7-Si8-C9 -78° | 2.3
4: C1-O2-C3-C4 -180°; O2-C3-C4-N5 -120°; N6-C7-Si8-C9 47° | 3.7
5: C1-O2-C3-C4 69°; O2-C3-C4-N5 -123°; N6-C7-Si8-C9 21° | 6.9

## C#C[C@H]1C[C@H]1/C=C/C(N)=O

1: C4-C5-C6-C7 -146°; C6-C7-C8-N9 20°; C7-C8-N9-H18 172° | 0.0
2: C4-C5-C6-C7 14°; C6-C7-C8-N9 -179°; C7-C8-N9-H18 174° | 3.1
3: C4-C5-C6-C7 -25°; C6-C7-C8-N9 -26°; C7-C8-N9-H18 -24° | 6.5
4: C4-C5-C6-C7 112°; C6-C7-C8-N9 -180°; C7-C8-N9-H18 -7° | 7.6

## C#C[C@H]1C[C@@H]1/C=C/C(N)=O

1: C4-C5-C6-C7 13°; C6-C7-C8-N9 -178°; C7-C8-N9-H18 8° | 0.0
2: C4-C5-C6-C7 -88°; C6-C7-C8-N9 177°; C7-C8-N9-H18 -11° | 1.1
3: C4-C5-C6-C7 14°; C6-C7-C8-N9 20°; C7-C8-N9-H18 173° | 4.9
4: C4-C5-C6-C7 15°; C6-C7-C8-N9 -20°; C7-C8-N9-H18 -172° | 5.1

## COCCC(=S)N(C)C

1: C1-O2-C3-C4 175°; O2-C3-C4-C5 -67°; C3-C4-C5-S6 -78°; C4-C5-N7-C8 -7° | 0.0
2: C1-O2-C3-C4 177°; O2-C3-C4-C5 -66°; C3-C4-C5-S6 -81°; C4-C5-N7-C8 -10° | 0.1
3: C1-O2-C3-C4 180°; O2-C3-C4-C5 180°; C3-C4-C5-S6 4°; C4-C5-N7-C8 177° | 5.3
4: C1-O2-C3-C4 -177°; O2-C3-C4-C5 -179°; C3-C4-C5-S6 -89°; C4-C5-N7-C8 0° | 7.3